Relaxed molecules: calculated positions (Å); atoms in the order of the SMILES, hydrogens last

## CS/C=C\C(=O)OCBr

16
CS/C=C\C(=O)OCBr
C -1.732 2.673 0.379
S -0.878 1.102 0.624
C -0.033 1.027 -0.886
C 0.788 0.069 -1.354
C 1.159 -1.174 -0.683
O 1.874 -2.025 -1.145
O 0.599 -1.270 0.560
C 0.847 -2.463 1.244
Br -0.427 -3.844 0.742
H -2.421 2.613 -0.460
H -1.023 3.483 0.234
H -2.298 2.857 1.288
H -0.207 1.886 -1.524
H 1.231 0.194 -2.330
H 0.691 -2.269 2.296
H 1.829 -2.858 1.014

Bonds of each atom but hydrogen, with their lengths:
C1: S2 1.805, H10 1.087, H11 1.086, H12 1.087
S2: C1 1.805, C3 1.732
C3: S2 1.732, C4 1.346, H13 1.084
C4: C3 1.346, C5 1.460, H14 1.079
C5: C4 1.460, O6 1.204, O7 1.367
O6: C5 1.204
O7: C5 1.367, C8 1.397
C8: O7 1.397, Br9 1.945, H15 1.081, H16 1.083
Br9: C8 1.945

C3=C4 Z: S2 and C5 on the same side

## O=C(S)/C=C/CO

13
O=C(S)/C=C/CO
O -2.291 -1.020 -0.879
C -1.615 -0.044 -1.088
S -2.073 1.211 -2.275
C -0.334 0.265 -0.417
C 0.152 -0.574 0.499
C 1.425 -0.365 1.238
O 2.031 0.841 0.819
H -3.203 0.589 -2.629
H 0.189 1.173 -0.684
H -0.406 -1.472 0.733
H 1.207 -0.346 2.311
H 2.082 -1.222 1.055
H 2.840 0.964 1.317

Bonds of each atom but hydrogen, with their lengths:
O1: C2 1.206
C2: O1 1.206, S3 1.787, C4 1.479
S3: C2 1.787, H8 1.338
C4: C2 1.479, C5 1.334, H9 1.081
C5: C4 1.334, C6 1.487, H10 1.083
C6: C5 1.487, O7 1.413, H11 1.095, H12 1.095
O7: C6 1.413, H13 0.958

C4=C5 E: C2 and C6 on opposite sides

## CC#CC/C=C\Br

14
CC#CC/C=C\Br
C -1.557 2.472 -1.117
C -0.872 1.442 -0.341
C -0.319 0.593 0.312
C 0.362 -0.442 1.094
C 1.330 -1.225 0.257
C 1.376 -2.545 0.122
Br 0.194 -3.742 0.977
H -1.195 2.487 -2.143
H -2.629 2.288 -1.138
H -1.389 3.456 -0.684
H -0.371 -1.113 1.540
H 0.904 0.033 1.915
H 2.068 -0.656 -0.297
H 2.099 -3.050 -0.497

Bonds of each atom but hydrogen, with their lengths:
C1: C2 1.460, H8 1.088, H9 1.088, H10 1.088
C2: C1 1.460, C3 1.205
C3: C2 1.205, C4 1.465
C4: C3 1.465, C5 1.500, H11 1.089, H12 1.092
C5: C4 1.500, C6 1.328, H13 1.084
C6: C5 1.328, Br7 1.887, H14 1.077
Br7: C6 1.887

C5=C6 Z: C4 and Br7 on the same side

## C[C@@H](C=O)C[N+](=O)[O-]

15
C[C@@H](C=O)C[N+](=O)[O-]
C 0.554 -1.260 0.531
C -0.425 -0.099 0.366
C -0.653 0.572 1.695
O -0.492 1.750 1.899
C 0.044 0.929 -0.648
N 0.170 0.274 -1.981
O -0.856 -0.165 -2.479
O 1.283 0.198 -2.478
H 1.541 -0.896 0.816
H 0.206 -1.950 1.298
H 0.651 -1.818 -0.400
H -1.391 -0.496 0.042
H -0.981 -0.103 2.506
H -0.677 1.732 -0.762
H 1.022 1.330 -0.402

Bonds of each atom but hydrogen, with their lengths:
C1: C2 1.528, H9 1.090, H10 1.089, H11 1.090
C2: C1 1.528, C3 1.506, C5 1.518, H12 1.093
C3: C2 1.506, O4 1.206, H13 1.105
O4: C3 1.206
C5: C2 1.518, N6 1.491, H14 1.085, H15 1.085
N6: C5 1.491, O7 1.222, O8 1.221
O7: N6 1.222
O8: N6 1.221

C2 [C@@H]: H12, C3, C5 clockwise seen from C1

## CC#C[C@@H]1N[C@H]1c1ccc(F)cc1

23
CC#C[C@@H]1N[C@H]1c1ccc(F)cc1
C -0.685 3.266 -3.757
C -0.312 2.569 -2.531
C -0.014 1.995 -1.511
C 0.361 1.299 -0.309
N 1.726 0.752 -0.180
C 0.605 -0.175 -0.356
C 0.253 -1.046 0.792
C -0.663 -2.081 0.617
C -1.039 -2.890 1.683
C -0.480 -2.643 2.923
F -0.836 -3.420 3.960
C 0.435 -1.628 3.132
C 0.801 -0.828 2.055
H -0.859 2.559 -4.566
H 0.099 3.954 -4.067
H -1.598 3.839 -3.607
H -0.026 1.700 0.618
H 2.207 0.874 -1.063
H 0.483 -0.622 -1.335
H -1.090 -2.259 -0.361
H -1.747 -3.697 1.565
H 0.850 -1.477 4.117
H 1.527 -0.038 2.182

Bonds of each atom but hydrogen, with their lengths:
C1: C2 1.459, H14 1.088, H15 1.088, H16 1.088
C2: C1 1.459, C3 1.208
C3: C2 1.208, C4 1.439
C4: C3 1.439, N5 1.476, C6 1.495, H17 1.082
N5: C4 1.476, C6 1.465, H18 1.013
C6: C4 1.495, N5 1.465, C7 1.483, H19 1.083
C7: C6 1.483, C8 1.393, C13 1.394
C8: C7 1.393, C9 1.390, H20 1.082
C9: C8 1.390, C10 1.382, H21 1.080
C10: C9 1.382, F11 1.344, C12 1.382
F11: C10 1.344
C12: C10 1.382, C13 1.391, H22 1.079
C13: C7 1.394, C12 1.391, H23 1.080

## C=CCCC(=O)N(C)CC(=O)O

25
C=CCCC(=O)N(C)CC(=O)O
C -3.945 1.664 0.217
C -2.635 1.606 -0.025
C -1.595 1.529 1.049
C -0.813 0.219 1.014
C 0.109 0.136 -0.185
O 0.275 1.078 -0.941
N 0.750 -1.059 -0.395
C 0.860 -2.079 0.633
C 1.770 -1.051 -1.408
C 3.065 -0.446 -0.908
O 3.278 -0.088 0.218
O 3.976 -0.379 -1.896
H -4.327 1.677 1.229
H -4.665 1.712 -0.587
H -2.271 1.604 -1.045
H -0.892 2.355 0.938
H -2.076 1.625 2.023
H -0.201 0.120 1.914
H -1.503 -0.626 1.008
H -0.088 -2.210 1.143
H 1.114 -3.024 0.158
H 1.633 -1.834 1.362
H 1.972 -2.068 -1.741
H 1.436 -0.469 -2.264
H 4.773 0.007 -1.510

Bonds of each atom but hydrogen, with their lengths:
C1: C2 1.333, H13 1.082, H14 1.080
C2: C1 1.333, C3 1.497, H15 1.083
C3: C2 1.497, C4 1.526, H16 1.090, H17 1.091
C4: C3 1.526, C5 1.515, H18 1.093, H19 1.091
C5: C4 1.515, O6 1.219, N7 1.372
O6: C5 1.219
N7: C5 1.372, C8 1.452, C9 1.438
C8: N7 1.452, H20 1.084, H21 1.088, H22 1.090
C9: N7 1.438, C10 1.514, H23 1.089, H24 1.088
C10: C9 1.514, O11 1.201, O12 1.346
O11: C10 1.201
O12: C10 1.346, H25 0.966

## N#CCC1=C[C@@H](S)C1

15
N#CCC1=C[C@@H](S)C1
N 3.111 0.159 -1.536
C 2.463 -0.350 -0.724
C 1.609 -0.979 0.287
C 0.235 -0.391 0.277
C -0.546 0.159 1.216
C -1.698 0.378 0.265
S -2.300 2.063 0.040
C -0.774 -0.233 -0.841
H 2.070 -0.857 1.266
H 1.567 -2.048 0.070
H -0.426 0.379 2.267
H -2.585 -0.219 0.474
H -1.094 2.616 -0.147
H -0.496 0.477 -1.617
H -1.136 -1.153 -1.299

Bonds of each atom but hydrogen, with their lengths:
N1: C2 1.157
C2: N1 1.157, C3 1.465
C3: C2 1.465, C4 1.495, H9 1.089, H10 1.092
C4: C3 1.495, C5 1.339, C8 1.514
C5: C4 1.339, C6 1.510, H11 1.080
C6: C5 1.510, S7 1.803, C8 1.565, H12 1.089
S7: C6 1.803, H13 1.340
C8: C4 1.514, C6 1.565, H14 1.088, H15 1.090

C6 [C@@H]: H12, S7, C8 clockwise seen from C5

## O=[N+]([O-])C/C=C/F

11
O=[N+]([O-])C/C=C/F
O -2.115 -1.226 -0.539
N -0.902 -1.291 -0.655
O -0.235 -2.310 -0.606
C -0.171 0.010 -0.837
C -0.063 0.701 0.478
C 1.114 0.817 1.075
F 1.241 1.431 2.252
H -0.763 0.577 -1.548
H 0.800 -0.246 -1.248
H -0.957 1.091 0.941
H 2.053 0.448 0.688

Bonds of each atom but hydrogen, with their lengths:
O1: N2 1.220
N2: O1 1.220, O3 1.219, C4 1.503
O3: N2 1.219
C4: N2 1.503, C5 1.489, H8 1.085, H9 1.085
C5: C4 1.489, C6 1.325, H10 1.080
C6: C5 1.325, F7 1.334, H11 1.081
F7: C6 1.334

C5=C6 E: C4 and F7 on opposite sides